# Conformers of CC(=O)NCC(=O)c1ccc(F)cc1, computed (gas phase, atoms numbered as in the SMILES, hydrogens last, ±0.4 kJ/mol)

conformer,shape,energy above the lowest (kJ/mol)
1,C1-C2-N4-C5 180°; C2-N4-C5-C6 180°; N4-C5-C6-O7 0°; C5-C6-C8-C9 180°,0.0
2,C1-C2-N4-C5 179°; C2-N4-C5-C6 180°; N4-C5-C6-O7 1°; C5-C6-C8-C9 0°,0.1
3,C1-C2-N4-C5 180°; C2-N4-C5-C6 -118°; N4-C5-C6-O7 -108°; C5-C6-C8-C9 -172°,7.2
4,C1-C2-N4-C5 -175°; C2-N4-C5-C6 -121°; N4-C5-C6-O7 -109°; C5-C6-C8-C9 -173°,7.8
5,C1-C2-N4-C5 171°; C2-N4-C5-C6 -86°; N4-C5-C6-O7 -53°; C5-C6-C8-C9 154°,11.1